# Reaction thermochemistry, computed (gas phase, 298.15 K, from a machine-learned potential, ±0.03 eV)

| reaction | type | ΔH (eV) | Gibbs energy of reaction (eV) | log10 K |
| --- | --- | --- | --- | --- |
| CC1CC(C=NO)N1 + chlorine, ClCl = CC1NC(C=NO)C1Cl + hydrogen chloride, Cl | chlorination of a saturated carbon | -1.315 | -1.299 | 22.0 |
| CC1CC(C=NO)N1 + methane, C = C=NO + CC1CC(C)N1 | exchange of groups with methane | 0.275 | 0.204 | -3.5 |
| CC1CC(C=NO)N1 + chlorine, ClCl = ON=CC1CC(CCl)N1 + hydrogen chloride, Cl | chlorination of a saturated carbon | -1.232 | -1.203 | 20.3 |
| CC1CC(C=NO)N1 + hydrogen, [H][H] = CC1CC(CNO)N1 | hydrogenation of the C=N bond | -0.644 | -0.226 | 3.8 |
| CC(=O)Oc1cc(C(=O)O)[nH]n1 + methane, C = ethane, CC + O=COc1cc(C(=O)O)[nH]n1 | exchange of groups with methane | 0.452 | 0.442 | -7.5 |
| CC(=O)Oc1cc(C(=O)O)[nH]n1 + methylamine, CN = CNC(=O)c1cc(OC(C)=O)n[nH]1 + water, O | condensation of the acid with methylamine | -0.367 | -0.356 | 6.0 |
| CC(=O)Oc1cc(C(=O)O)[nH]n1 + nitric acid, O[N+](=O)[O-] = CC(=O)Oc1n[nH]c(C(=O)O)c1[N+](=O)[O-] + water, O | nitration of the aromatic ring with nitric acid | -1.072 | -0.961 | 16.2 |
| CC(=O)Oc1cc(C(=O)O)[nH]n1 + chlorine, ClCl = O=C(CCl)Oc1cc(C(=O)O)[nH]n1 + hydrogen chloride, Cl | chlorination of a saturated carbon | -0.973 | -0.936 | 15.8 |
| CC(=O)NCC(=O)CP(C)(C)=O + hydrogen, [H][H] = CC(=O)NCC(O)CP(C)(C)=O | hydrogenation of the C=O bond | -0.750 | -0.323 | 5.5 |
| CC(=O)NCC(=O)CP(C)(C)=O + methylamine, CN = CN=C(CNC(C)=O)CP(C)(C)=O + water, O | imine formation with methylamine | -0.047 | 0.004 | -0.1 |
| CC(=O)NCC(=O)CP(C)(C)=O + methane, C = CC(=O)CNC(C)=O + trimethylphosphine oxide, CP(C)(C)=O | exchange of groups with methane | 0.233 | 0.079 | -1.3 |
| CC(=O)NCC(=O)CP(C)(C)=O + hydroxylamine, NO = CC(=O)NCC(CP(C)(C)=O)=NO + water, O | oxime formation | -0.458 | -0.388 | 6.6 |
| O=NC(CC(=O)O)CC1CC1 + hydrogen, [H][H] = CC(C)CC(CC(=O)O)N=O | opening of the three-membered ring with hydrogen | -1.623 | -1.276 | 21.6 |
| O=NC(CC(=O)O)CC1CC1 + chlorine, ClCl = O=NC(CC(=O)O)CC1CC1Cl + hydrogen chloride, Cl | chlorination of a saturated carbon | -1.185 | -1.163 | 19.7 |
| O=NC(CC(=O)O)CC1CC1 = CC(CC1CC1)N=O + carbon dioxide, O=C=O | loss of carbon dioxide | -0.315 | -0.805 | 13.6 |
| O=NC(CC(=O)O)CC1CC1 + methanol, CO = COC(=O)CC(CC1CC1)N=O + water, O | esterification with methanol | -0.220 | -0.164 | 2.8 |